Acidities (computed, isolated molecules, 298.15 K, machine-learned potential, ±1.9 kJ/mol)

[N-]=[N+]=NC(=O)CBr

| ion formed | atom | deprotonation enthalpy (kJ/mol) |
| --- | --- | --- |
| [N-]=[N+]=NC(=O)[CH-]Br | C | 1455.2 |

[N-]=[N+]=NCC(=O)OCO

| ion formed | atom | deprotonation enthalpy (kJ/mol) |
| --- | --- | --- |
| [N-]=[N+]=N[CH-]C(=O)OCO | C | 1462.2 |

N#CCC1CC(=O)N1

| ion formed | atom | deprotonation enthalpy (kJ/mol) |
| --- | --- | --- |
| N#CCC1CC(=O)[N-]1 | N | 1449.9 |
| N#C[CH-]C1CC(=O)N1 | C | 1495.4 |
| N#CCC1[CH-]C(=O)N1 | C | 1517.1 |